**Computed bonds broken and formed (isolated molecules, 298.15 K, bond dissociation enthalpies in kJ/mol, ±2 kJ/mol)**

C#CCC(C)CCC + chlorine (ClCl) -> chloromethane (CCl) + C#CCC(C)CCCl
Broken: C-C in C#CCC(C)CCC 373.3, Cl-Cl in chlorine (ClCl) 242.0
Formed: C-Cl in chloromethane (CCl) 349.7, C-Cl in C#CCC(C)CCCl 357.9
ΔH = 615.3 - 707.6 = -92.3 kJ/mol

C#CCC(C)CCl + chloromethane (CCl) -> chloroethane (CCCl) + C#CCC(C)Cl
Broken: C-C in C#CCC(C)CCl 372.2, C-Cl in chloromethane (CCl) 349.7
Formed: C-C in chloroethane (CCCl) 373.0, C-Cl in C#CCC(C)Cl 358.7
ΔH = 721.9 - 731.7 = -9.8 kJ/mol

C=CCC(C)CBr + bromine (BrBr) -> C=CCBr + CC(Br)CBr
Broken: C-C in C=CCC(C)CBr 297.2, Br-Br in bromine (BrBr) 192.5
Formed: C-Br in C=CCBr 234.9, C-Br in CC(Br)CBr 282.2
ΔH = 489.7 - 517.1 = -27.4 kJ/mol